**Calculated conformers of C[S@@](=O)C[C@@H](C#N)c1ccc(N)cc1 (isolated molecules, atoms numbered as in the SMILES, hydrogens last, ±0.4 kJ/mol)**

conformer  shape                                                                       relative energy (kJ/mol)
1          C1-S2-C4-C5 -166°; S2-C4-C5-C6 174°; C4-C5-C8-C9 -80°; C10-C11-N12-H23 27°  0.00
2          C1-S2-C4-C5 -67°; S2-C4-C5-C6 93°; C4-C5-C8-C9 -96°; C10-C11-N12-H23 -26°   2.38
3          C1-S2-C4-C5 -66°; S2-C4-C5-C6 93°; C4-C5-C8-C9 80°; C10-C11-N12-H23 -27°    2.82
4          C1-S2-C4-C5 95°; S2-C4-C5-C6 173°; C4-C5-C8-C9 101°; C10-C11-N12-H23 157°   8.52